## Conformers, calculated (isolated molecules, atoms numbered as in the SMILES, hydrogens last, ±0.4 kJ/mol)

### C=C/C=C(\C)C(N)=O

conformer: shape | energy above the lowest (kJ/mol)
- 1: C1-C2-C3-C4 180°; C3-C4-C6-N7 179°; C4-C6-N7-H16 -174° | 0.0
- 2: C1-C2-C3-C4 178°; C3-C4-C6-N7 -25°; C4-C6-N7-H16 -172° | 0.2
- 3: C1-C2-C3-C4 -37°; C3-C4-C6-N7 -28°; C4-C6-N7-H16 -23° | 12.5
- 4: C1-C2-C3-C4 -43°; C3-C4-C6-N7 -175°; C4-C6-N7-H16 173° | 13.3

### C=C/C=C(\C)C=O

- 1: C1-C2-C3-C4 -180°; C3-C4-C6-O7 -180° | 0.0
- 2: C1-C2-C3-C4 32°; C3-C4-C6-O7 180° | 12.5
- 3: C1-C2-C3-C4 180°; C3-C4-C6-O7 0° | 14.2
- 4: C1-C2-C3-C4 -32°; C3-C4-C6-O7 -7° | 26.4

### C=C/C=C(/C=C)C(=O)C(C)C

- 1: C1-C2-C3-C4 177°; C3-C4-C5-C6 -172°; C3-C4-C7-O8 68°; C4-C7-C9-C10 82° | 0.0
- 2: C1-C2-C3-C4 180°; C3-C4-C5-C6 -175°; C3-C4-C7-O8 114°; C4-C7-C9-C10 -79° | 1.1
- 3: C1-C2-C3-C4 179°; C3-C4-C5-C6 -39°; C3-C4-C7-O8 -34°; C4-C7-C9-C10 -68° | 6.4
- 4: C1-C2-C3-C4 -180°; C3-C4-C5-C6 -36°; C3-C4-C7-O8 -122°; C4-C7-C9-C10 84° | 9.8

### C=C/C=C(\C=C)C(=O)C1CC1

- 1: C1-C2-C3-C4 176°; C3-C4-C5-C6 -45°; C3-C4-C7-O8 -155°; C4-C7-C9-C10 -137° | 0.0
- 2: C1-C2-C3-C4 -179°; C3-C4-C5-C6 -160°; C3-C4-C7-O8 38°; C4-C7-C9-C10 -142° | 0.3
- 3: C1-C2-C3-C4 -176°; C3-C4-C5-C6 49°; C3-C4-C7-O8 13°; C4-C7-C9-C10 159° | 2.1
- 4: C1-C2-C3-C4 -38°; C3-C4-C5-C6 156°; C3-C4-C7-O8 -37°; C4-C7-C9-C10 -151° | 11.3
- 5: C1-C2-C3-C4 -47°; C3-C4-C5-C6 -172°; C3-C4-C7-O8 44°; C4-C7-C9-C10 150° | 16.7

### C=C/C=C(/C=C)C(=O)C1CCC1

- 1: C1-C2-C3-C4 177°; C3-C4-C5-C6 -173°; C3-C4-C7-O8 69°; C4-C7-C9-C10 -171° | 0.0
- 2: C1-C2-C3-C4 -179°; C3-C4-C5-C6 170°; C3-C4-C7-O8 -54°; C4-C7-C9-C10 -127° | 0.2
- 3: C1-C2-C3-C4 179°; C3-C4-C5-C6 -174°; C3-C4-C7-O8 114°; C4-C7-C9-C10 -82° | 2.4
- 4: C1-C2-C3-C4 180°; C3-C4-C5-C6 -40°; C3-C4-C7-O8 30°; C4-C7-C9-C10 -85° | 5.7

### C=C/C=C(\C=C)C(=O)C1CCC1

- 1: C1-C2-C3-C4 174°; C3-C4-C5-C6 -44°; C3-C4-C7-O8 -173°; C4-C7-C9-C10 178° | 0.0
- 2: C1-C2-C3-C4 175°; C3-C4-C5-C6 -44°; C3-C4-C7-O8 -174°; C4-C7-C9-C10 71° | 0.1
- 3: C1-C2-C3-C4 176°; C3-C4-C5-C6 -48°; C3-C4-C7-O8 2°; C4-C7-C9-C10 80° | 3.8
- 4: C1-C2-C3-C4 176°; C3-C4-C5-C6 -49°; C3-C4-C7-O8 -4°; C4-C7-C9-C10 -71° | 4.0
- 5: C1-C2-C3-C4 179°; C3-C4-C5-C6 147°; C3-C4-C7-O8 -31°; C4-C7-C9-C10 -156° | 7.9